Molecules relaxed and distorted: computed positions (Å); atoms in the order of the SMILES, hydrogens last

C=C(C)/C(O)=C\C(=O)CN(C)C

Relaxed:
atom x y z
C1 1.244 -3.667 0.544
C2 1.450 -2.400 0.172
C3 2.191 -2.012 -1.071
C4 1.022 -1.311 1.088
O5 1.665 -1.296 2.284
C6 0.104 -0.353 0.860
C7 -0.733 -0.301 -0.337
O8 -0.703 -1.128 -1.235
C9 -1.742 0.835 -0.406
N10 -1.267 2.079 0.168
C11 -2.354 3.032 0.294
C12 -0.199 2.636 -0.644
H13 1.581 -4.487 -0.074
H14 0.700 -3.909 1.446
H15 3.063 -1.405 -0.822
H16 2.523 -2.899 -1.607
H17 1.545 -1.429 -1.724
H18 2.279 -2.036 2.295
H19 -0.054 0.404 1.615
H20 -2.046 0.936 -1.457
H21 -2.618 0.506 0.162
H22 -3.135 2.617 0.929
H23 -1.983 3.946 0.757
H24 -2.798 3.294 -0.678
H25 0.170 3.551 -0.182
H26 0.628 1.929 -0.709
H27 -0.535 2.871 -1.665

1589 meV higher:
atom x y z
C1 1.210 -3.685 0.564
C2 1.443 -2.391 0.200
C3 2.149 -2.002 -1.137
C4 1.022 -1.259 1.133
O5 1.655 -1.273 2.262
C6 0.047 -0.331 0.876
C7 -0.696 -0.296 -0.388
O8 -0.735 -1.123 -1.273
C9 -1.762 0.851 -0.378
N10 -1.225 2.137 0.092
C11 -2.376 2.964 0.292
C12 -0.248 2.634 -0.698
H13 1.566 -4.538 -0.078
H14 0.783 -3.979 1.430
H15 3.056 -1.408 -0.816
H16 2.500 -2.838 -1.611
H17 1.578 -1.418 -1.687
H18 2.258 -2.005 2.335
H19 -0.069 0.383 1.609
H20 -2.132 0.943 -1.432
H21 -2.633 0.508 0.155
H22 -3.147 2.654 0.938
H23 -1.938 3.946 0.773
H24 -2.740 3.297 -0.667
H25 0.174 3.516 -0.113
H26 0.628 1.937 -0.782
H27 -0.525 2.917 -1.696

O=[N+]([O-])N[C@@H]1CCC[C@H](C2CC2)C1

245 meV higher:
atom x y z
O1 0.087 -1.758 4.294
N2 -0.271 -1.856 3.131
O3 -1.415 -1.984 2.735
N4 0.738 -1.884 2.188
C5 0.403 -1.418 0.843
C6 1.602 -1.694 -0.053
C7 1.311 -1.245 -1.480
C8 0.906 0.223 -1.532
C9 -0.354 0.467 -0.651
C10 -0.668 1.968 -0.655
C11 -2.080 2.371 -0.348
C12 -1.553 2.475 -1.755
C13 0.020 0.057 0.805
H14 1.557 -1.471 2.615
H15 -0.440 -2.023 0.510
H16 2.469 -1.144 0.331
H17 1.849 -2.755 -0.019
H18 0.501 -1.858 -1.887
H19 2.185 -1.422 -2.107
H20 1.749 0.845 -1.213
H21 0.666 0.518 -2.555
H22 -1.144 -0.067 -0.986
H23 0.107 2.646 -0.316
H24 -2.784 1.580 -0.136
H25 -2.247 3.286 0.200
H26 -1.911 1.751 -2.474
H27 -1.366 3.459 -2.157
H28 0.856 0.648 1.196
H29 -0.844 0.238 1.447

Relaxed:
atom x y z
O1 0.087 -1.758 4.294
N2 -0.271 -1.856 3.131
O3 -1.415 -1.984 2.735
N4 0.738 -1.884 2.188
C5 0.403 -1.418 0.843
C6 1.602 -1.694 -0.053
C7 1.311 -1.245 -1.480
C8 0.906 0.223 -1.532
C9 -0.285 0.513 -0.622
C10 -0.668 1.968 -0.655
C11 -2.080 2.371 -0.348
C12 -1.553 2.475 -1.755
C13 0.020 0.057 0.805
H14 1.557 -1.471 2.615
H15 -0.440 -2.023 0.510
H16 2.469 -1.144 0.331
H17 1.849 -2.755 -0.019
H18 0.501 -1.858 -1.887
H19 2.185 -1.422 -2.107
H20 1.749 0.845 -1.213
H21 0.666 0.518 -2.555
H22 -1.144 -0.067 -0.986
H23 0.107 2.646 -0.316
H24 -2.784 1.580 -0.136
H25 -2.247 3.286 0.200
H26 -1.911 1.751 -2.474
H27 -1.366 3.459 -2.157
H28 0.856 0.648 1.196
H29 -0.844 0.238 1.447

C[S@@](=O)[C@@H](Cl)c1ccccc1

688 meV higher:
atom x y z
C1 1.463 2.178 -2.396
S2 0.321 1.842 -1.050
O3 -0.967 1.503 -1.692
C4 1.053 0.220 -0.555
Cl5 2.665 0.531 0.125
C6 0.119 -0.459 0.394
C7 -0.825 -1.341 -0.129
C8 -1.760 -1.940 0.707
C9 -1.757 -1.658 2.067
C10 -0.820 -0.746 2.717
C11 0.114 -0.171 1.757
H12 1.400 1.358 -3.110
H13 2.474 2.303 -2.015
H14 1.116 3.099 -2.858
H15 1.176 -0.356 -1.471
H16 -0.833 -1.546 -1.190
H17 -2.486 -2.625 0.294
H18 -2.482 -2.126 2.718
H19 -0.817 -0.550 3.647
H20 0.846 0.512 2.165

Relaxed:
atom x y z
C1 1.463 2.178 -2.396
S2 0.321 1.842 -1.050
O3 -0.967 1.503 -1.692
C4 1.053 0.220 -0.555
Cl5 2.665 0.531 0.125
C6 0.119 -0.459 0.394
C7 -0.825 -1.341 -0.129
C8 -1.760 -1.940 0.707
C9 -1.757 -1.658 2.067
C10 -0.820 -0.773 2.590
C11 0.114 -0.171 1.757
H12 1.400 1.358 -3.110
H13 2.474 2.303 -2.015
H14 1.116 3.099 -2.858
H15 1.176 -0.356 -1.471
H16 -0.833 -1.546 -1.190
H17 -2.486 -2.625 0.294
H18 -2.482 -2.126 2.718
H19 -0.817 -0.550 3.647
H20 0.846 0.512 2.165